Geometry, computed (gas phase, Å, at the energy minimum)

**O=C[C@H](Br)/C=C/C1CC1, C7H9BrO**

18
O=C[C@H](Br)/C=C/C1CC1 C7H9BrO
H -1.3336 1.7514 2.7421
H -0.1402 -2.1036 -1.7385
H 2.2700 -2.4032 0.1881
C 1.3202 -1.9677 -0.0795
H 0.2340 1.0895 -1.4705
C -0.4524 0.4887 0.4037
H 2.3158 -0.3389 -1.1766
C -1.4496 1.5777 0.5374
Br -3.2622 0.8167 0.6550
C -1.2826 2.3565 1.8209
O -1.0966 3.5448 1.8474
H 0.5402 -2.0968 0.6549
H -0.3776 -0.2056 1.2326
C 0.9123 -1.9927 -1.5249
H -1.4568 2.2556 -0.3099
C 0.3368 0.3669 -0.6664
H 1.5816 -2.4424 -2.2415
C 1.3407 -0.6968 -0.8741

Rotational constants (GHz): 1.667, 0.546, 0.439

**O=C[C@H](Br)/C=C\C1CC1, C7H9BrO**

18
O=C[C@H](Br)/C=C\C1CC1 C7H9BrO
C 0.4145 0.8079 0.1418
H 1.8338 0.7695 -1.3950
H -1.2779 -0.3736 2.9015
H -1.3139 2.3912 1.4929
C -1.6300 1.3615 1.5639
H 2.4369 -1.4607 -2.5578
H -0.3091 -1.4542 -1.1433
C 1.6097 -1.8877 -1.9653
H -2.6974 1.2081 1.5520
C -0.7775 0.3338 0.8548
O 1.6173 -3.0308 -1.5897
C 0.4844 -0.9279 -1.6596
H 0.8862 1.6885 0.5665
C -0.7875 0.4228 2.3642
Br -0.2462 -0.4489 -3.4279
H -1.3088 -0.5028 0.4272
H 0.1007 0.8145 2.8362
C 0.9647 0.2886 -0.9626

Rotational constants (GHz): 1.661, 0.560, 0.458